Vibrations (calculated, gas phase, harmonic)

CP(C)[C@@H]1COC(=O)[C@@H]1OC(F)(F)F, C7H10F3O3P

Frequencies (harmonic, cm-1): 42, 55, 64, 75, 128, 154, 180, 184, 220, 233, 240, 246, 283, 310, 386, 439, 488, 536, 576, 607, 636, 671, 679, 700, 718, 734, 759, 829, 882, 903, 910, 926, 965, 973, 1005, 1067, 1092, 1155, 1192, 1202, 1224, 1238, 1258, 1273, 1321, 1322, 1328, 1341, 1393, 1427, 1465, 1479, 1481, 1489, 1533, 1874, 3037, 3041, 3043, 3058, 3083, 3123, 3123, 3134, 3134, 3149
Zero-point energy: 459 kJ/mol
Entropy at 298.15 K (vibrations below 60 cm^-1 counted as 60): 500.8 J/(mol K)
Rotational constants (GHz): 0.810, 0.537, 0.411

CP(C)[C@@H]1COC(=O)[C@H]1OC(F)(F)F, C7H10F3O3P

Frequencies (harmonic, cm-1): 39, 46, 60, 70, 119, 137, 177, 191, 203, 220, 229, 238, 263, 317, 375, 395, 451, 517, 557, 600, 630, 673, 686, 692, 728, 735, 823, 830, 876, 899, 906, 927, 967, 973, 1057, 1075, 1108, 1159, 1185, 1202, 1207, 1238, 1281, 1296, 1320, 1323, 1326, 1338, 1397, 1426, 1466, 1469, 1477, 1484, 1530, 1874, 3026, 3032, 3034, 3052, 3057, 3115, 3120, 3127, 3144, 3148
Zero-point energy: 458 kJ/mol
Entropy at 298.15 K (vibrations below 60 cm^-1 counted as 60): 507.8 J/(mol K)
Rotational constants (GHz): 0.795, 0.499, 0.335

CP(C)[C@@H]1COC(=O)[C@H]1[N+](=O)[O-], C6H10NO4P

Frequencies (harmonic, cm-1): 44, 46, 62, 112, 149, 161, 201, 204, 227, 229, 261, 286, 330, 432, 495, 527, 602, 690, 704, 707, 734, 794, 828, 834, 878, 914, 926, 964, 971, 1000, 1060, 1078, 1128, 1184, 1197, 1243, 1296, 1302, 1323, 1339, 1350, 1394, 1406, 1466, 1471, 1477, 1485, 1531, 1624, 1868, 3027, 3031, 3053, 3061, 3105, 3117, 3121, 3127, 3128, 3147
Zero-point energy: 439 kJ/mol
Entropy at 298.15 K (vibrations below 60 cm^-1 counted as 60): 470.7 J/(mol K)
Rotational constants (GHz): 1.173, 0.695, 0.491

CP(C)[C@@H]1COC(=O)[C@H]1c1ccco1, C10H13O3P

Frequencies (harmonic, cm-1): 42, 46, 63, 82, 129, 133, 185, 198, 218, 222, 244, 270, 296, 330, 409, 451, 554, 596, 608, 689, 690, 705, 731, 749, 814, 817, 827, 835, 876, 879, 895, 903, 924, 958, 968, 974, 1031, 1062, 1078, 1098, 1112, 1163, 1183, 1186, 1234, 1243, 1285, 1291, 1311, 1318, 1334, 1360, 1399, 1424, 1466, 1468, 1476, 1483, 1528, 1552, 1652, 1855, 3024, 3028, 3032, 3040, 3047, 3113, 3116, 3126, 3130, 3137, 3260, 3270, 3294
Zero-point energy: 565 kJ/mol
Entropy at 298.15 K (vibrations below 60 cm^-1 counted as 60): 496.1 J/(mol K)
Rotational constants (GHz): 0.786, 0.562, 0.369

CS(=O)(=O)[C@@H]1C(=O)OC[C@@H]1C=O, C6H8O5S

Frequencies (harmonic, cm-1): 44, 71, 92, 155, 171, 192, 198, 232, 258, 277, 356, 367, 446, 492, 538, 573, 639, 690, 708, 782, 798, 865, 898, 952, 980, 988, 1066, 1069, 1073, 1140, 1174, 1210, 1214, 1232, 1273, 1313, 1341, 1359, 1379, 1413, 1426, 1455, 1462, 1525, 1773, 1835, 3006, 3031, 3064, 3111, 3126, 3170, 3177, 3188
Zero-point energy: 385 kJ/mol
Entropy at 298.15 K (vibrations below 60 cm^-1 counted as 60): 445.4 J/(mol K)
Rotational constants (GHz): 1.097, 0.940, 0.603

CS(=O)(=O)[C@@H]1C(=O)OC[C@H]1C=O, C6H8O5S

Frequencies (harmonic, cm-1): 51, 56, 104, 130, 154, 179, 189, 218, 258, 280, 354, 365, 483, 497, 537, 622, 639, 700, 720, 779, 828, 899, 905, 950, 984, 990, 994, 1058, 1092, 1137, 1175, 1198, 1212, 1240, 1256, 1286, 1360, 1367, 1376, 1401, 1424, 1456, 1465, 1526, 1785, 1845, 2945, 3063, 3070, 3084, 3117, 3143, 3171, 3182
Zero-point energy: 385 kJ/mol
Entropy at 298.15 K (vibrations below 60 cm^-1 counted as 60): 448.7 J/(mol K)
Rotational constants (GHz): 1.191, 0.750, 0.637